Calculated reaction energies (gas phase, 298.15 K, ±3 kJ/mol)

reaction: type; heat of reaction (kJ/mol); ΔG (kJ/mol); log10 K
CC(=O)Nc1cc(F)no1 + O[N+](=O)[O-] -> CC(=O)Nc1onc(F)c1[N+](=O)[O-] + O: nitration of the aromatic ring with nitric acid; -88; -78; 13.7
CC(=O)Nc1cc(N)on1 + ClCl -> Nc1cc(NC(=O)CCl)no1 + Cl: chlorination of a saturated carbon; -109; -105; 18.3
CC(=O)Nc1cc(S(C)(=O)=O)on1 + ClCl -> CC(=O)Nc1cc(S(=O)(=O)CCl)on1 + Cl: chlorination of a saturated carbon; -93; -90; 15.7
CC(=O)Nc1cc(S)no1 + O -> CC(=O)O + Nc1cc(S)no1: hydrolysis of the C(=O)-N bond; 3; -2; 0.4
CC(=O)Nc1cc([N+](=O)[O-])no1 + ClCl -> CC(=O)Nc1onc([N+](=O)[O-])c1Cl + Cl: chlorination of the aromatic ring; -75; -70; 12.3
CC(=O)Nc1cc([N+](=O)[O-])on1 + ClCl -> CC(=O)Nc1noc([N+](=O)[O-])c1Cl + Cl: chlorination of the aromatic ring; -81; -76; 13.4
CC(=O)Oc1cc(-c2ccccc2)on1 + O[N+](=O)[O-] -> CC(=O)Oc1cc(-c2ccccc2[N+](=O)[O-])on1 + O: nitration of the aromatic ring with nitric acid; -98; -91; 16.0
CC(=O)Oc1cc(C(C)=O)no1 + [H][H] -> CC(=O)Oc1cc(C(C)O)no1: hydrogenation of the C=O bond; -59; -22; 3.8